# Conformers (computed, isolated molecules, atoms numbered as in the SMILES, hydrogens last, from a machine-learned potential, ±0.1 kcal/mol)

## NC(N)CO

conformer: shape, relative energy (kcal/mol)
1: H6-N1-C2-N3 -169°; N1-C2-N3-H9 46°; N1-C2-C4-O5 59°; C2-C4-O5-H13 45°; hydrogen bond O5-H···N3 2.24 Å, 0.00
2: H6-N1-C2-N3 174°; N1-C2-N3-H9 -40°; N1-C2-C4-O5 179°; C2-C4-O5-H13 -43°; hydrogen bond O5-H···N3 2.24 Å, 0.04
3: H6-N1-C2-N3 62°; N1-C2-N3-H9 50°; N1-C2-C4-O5 63°; C2-C4-O5-H13 47°; hydrogen bond O5-H···N3 2.25 Å, 0.54
4: H6-N1-C2-N3 41°; N1-C2-N3-H9 72°; N1-C2-C4-O5 -179°; C2-C4-O5-H13 -176°, 1.40
5: H6-N1-C2-N3 64°; N1-C2-N3-H9 -64°; N1-C2-C4-O5 64°; C2-C4-O5-H13 -180°, 1.51

## NC(N)Cc1ccccc1

1: H11-N1-C2-N3 179°; N1-C2-N3-H14 178°; N1-C2-C4-C5 -178°; C2-C4-C5-C6 -98°, 0.00
2: H11-N1-C2-N3 -171°; N1-C2-N3-H14 49°; N1-C2-C4-C5 63°; C2-C4-C5-C6 -90°, 0.32
3: H11-N1-C2-N3 -58°; N1-C2-N3-H14 -53°; N1-C2-C4-C5 68°; C2-C4-C5-C6 -88°, 1.44
4: H11-N1-C2-N3 -176°; N1-C2-N3-H14 51°; N1-C2-C4-C5 50°; C2-C4-C5-C6 80°, 1.58
5: H11-N1-C2-N3 45°; N1-C2-N3-H14 180°; N1-C2-C4-C5 -73°; C2-C4-C5-C6 -101°, 1.66

## N[C@H](O)C[SiH3]

1: H6-N1-C2-O3 61°; N1-C2-O3-H9 -178°; N1-C2-C4-Si5 -53°, 0.00
2: H6-N1-C2-O3 56°; N1-C2-O3-H9 66°; N1-C2-C4-Si5 -52°, 0.04
3: H6-N1-C2-O3 76°; N1-C2-O3-H9 43°; N1-C2-C4-Si5 174°, 0.48
4: H6-N1-C2-O3 -71°; N1-C2-O3-H9 -46°; N1-C2-C4-Si5 166°, 0.56
5: H6-N1-C2-O3 60°; N1-C2-O3-H9 178°; N1-C2-C4-Si5 73°, 0.92

## N[C@H](O)Cc1cccs1

1: H10-N1-C2-O3 68°; N1-C2-O3-H13 -66°; N1-C2-C4-C5 61°; C2-C4-C5-C6 -92°, 0.00
2: H10-N1-C2-O3 57°; N1-C2-O3-H13 -173°; N1-C2-C4-C5 179°; C2-C4-C5-C6 -95°, 0.30
3: H10-N1-C2-O3 -72°; N1-C2-O3-H13 -41°; N1-C2-C4-C5 -63°; C2-C4-C5-C6 102°, 0.87
4: H10-N1-C2-O3 -167°; N1-C2-O3-H13 42°; N1-C2-C4-C5 -60°; C2-C4-C5-C6 111°, 1.22
5: H10-N1-C2-O3 58°; N1-C2-O3-H13 54°; N1-C2-C4-C5 54°; C2-C4-C5-C6 -105°, 1.51

## N[C@H](S)CC(=O)O

1: H8-N1-C2-S3 -169°; N1-C2-S3-H11 -55°; N1-C2-C4-C5 -64°; C2-C4-C5-O6 -2°; C4-C5-O7-H14 180°; hydrogen bond N1-H···O6 2.30 Å, 0.00
2: H8-N1-C2-S3 -56°; N1-C2-S3-H11 165°; N1-C2-C4-C5 64°; C2-C4-C5-O6 -33°; C4-C5-O7-H14 178°; hydrogen bond N1-H···O6 2.17 Å, 0.77
3: H8-N1-C2-S3 -71°; N1-C2-S3-H11 64°; N1-C2-C4-C5 -63°; C2-C4-C5-O6 -145°; C4-C5-O7-H14 -2°; hydrogen bond O7-H···N1 1.81 Å, 0.80
4: H8-N1-C2-S3 -61°; N1-C2-S3-H11 -74°; N1-C2-C4-C5 -63°; C2-C4-C5-O6 -146°; C4-C5-O7-H14 -1°; hydrogen bond O7-H···N1 1.82 Å, 0.84
5: H8-N1-C2-S3 -66°; N1-C2-S3-H11 -179°; N1-C2-C4-C5 -66°; C2-C4-C5-O6 -143°; C4-C5-O7-H14 -3°; hydrogen bond O7-H···N1 1.84 Å, 1.14

## N[C@H](S)CCCO

1: H8-N1-C2-S3 52°; N1-C2-S3-H11 -179°; N1-C2-C4-C5 -85°; C2-C4-C5-C6 51°; C4-C5-C6-O7 52°; hydrogen bond O7-H···N1 2.07 Å, 0.00
2: H8-N1-C2-S3 53°; N1-C2-S3-H11 59°; N1-C2-C4-C5 -63°; C2-C4-C5-C6 180°; C4-C5-C6-O7 62°, 0.71
3: H8-N1-C2-S3 56°; N1-C2-S3-H11 66°; N1-C2-C4-C5 -53°; C2-C4-C5-C6 -54°; C4-C5-C6-O7 -52°, 0.88
4: H8-N1-C2-S3 -55°; N1-C2-S3-H11 -56°; N1-C2-C4-C5 38°; C2-C4-C5-C6 57°; C4-C5-C6-O7 -76°; hydrogen bond O7-H···N1 1.96 Å, 1.04
5: H8-N1-C2-S3 76°; N1-C2-S3-H11 -70°; N1-C2-C4-C5 -64°; C2-C4-C5-C6 71°; C4-C5-C6-O7 51°, 1.45